Tautomeric equilibria, computed (isolated molecules, 298.15 K, ±1.7 to 4 kJ/mol)

tautomer A: tautomer B | ΔH (A to B) (kJ/mol) | ΔG (A to B) (kJ/mol)
- CC(=O)N=C1C(Cl)=CC=CC1C(O)=NC1CCCC(S(N)(=O)=O)C1: CC(=O)Nc1c(Cl)cccc1C(=O)NC1CCCC(S(N)(=O)=O)C1 | -222 | -218
- CC(O)=Nc1c(Cl)cccc1C(=O)NC1CCCC(S(N)(=O)=O)C1: CC(=O)Nc1c(Cl)cccc1C(=O)NC1CCCC(S(N)(=O)=O)C1 | -35 | -33
- C=C(O)N=C1C(Cl)=CC=CC1C(=O)NC1CCCC(S(N)(=O)=O)C1: CC(=O)Nc1c(Cl)cccc1C(=O)NC1CCCC(S(N)(=O)=O)C1 | -239 | -236
- C=C(O)Nc1c(Cl)cccc1C(=O)NC1CCCC(S(N)(=O)=O)C1: CC(=O)Nc1c(Cl)cccc1C(=O)NC1CCCC(S(N)(=O)=O)C1 | -92 | -92
- CC(O)=Nc1c(P(C)C)cccc1C(F)(F)F: CC(=O)Nc1c(P(C)C)cccc1C(F)(F)F | -29 | -30
- C=C(O)Nc1c(P(C)C)cccc1C(F)(F)F: CC(=O)Nc1c(P(C)C)cccc1C(F)(F)F | -104 | -110
- CC(=O)NC1=CN=CC1=C(N)O: CC(=O)Nc1c[nH]cc1C(N)=O | -96 | -99
- C=C(O)Nc1c[nH]cc1C(N)=O: CC(=O)Nc1c[nH]cc1C(N)=O | -116 | -118
- CC(=O)Nc1c[nH]cc1C(=N)O: CC(=O)Nc1c[nH]cc1C(N)=O | -54 | -56
- CC(O)=NC1=CN=CC1C(N)=O: CC(=O)Nc1c[nH]cc1C(N)=O | -135 | -137
- C=C(O)Nc1c[nH]cc1CCCC1CC1: CC(=O)Nc1c[nH]cc1CCCC1CC1 | -110 | -108
- CC(O)=Nc1c[nH]cc1CCCC1CC1: CC(=O)Nc1c[nH]cc1CCCC1CC1 | -47 | -49
- C=C(O)Nc1cnn[nH]1: CC(=O)Nc1c[nH]nn1 | -121 | -122
- CC(O)=Nc1c[nH]nn1: CC(=O)Nc1c[nH]nn1 | -27 | -32
- CC(=O)Nc1cnn[nH]1: CC(=O)Nc1c[nH]nn1 | -8 | -9
- C=C(O)Nc1cn[nH]n1: CC(=O)Nc1c[nH]nn1 | -97 | -99